## Isomers (calculated, gas phase, 298.15 K)

### C4H8N2O2S (±1.7 kJ/mol)

{"isomer": "NC(=O)CN(C=O)CS", "relative_enthalpy_kj_per_mol": 0.0}
{"isomer": "O=CCNC(=O)NCS", "relative_enthalpy_kj_per_mol": 33.0}
{"isomer": "CCNS(=O)(=O)CC#N", "relative_enthalpy_kj_per_mol": 122.8}
{"isomer": "CS(=O)(=O)CNCC#N", "relative_enthalpy_kj_per_mol": 152.8}
{"isomer": "C#CCNS(=O)(=O)CN", "relative_enthalpy_kj_per_mol": 274.7}

### C9H12O2S2 (±2 kJ/mol)

{"isomer": "CS(=O)(=O)CCc1cccc(S)c1", "relative_enthalpy_kj_per_mol": 0.0}
{"isomer": "CSc1cccc(CS(C)(=O)=O)c1", "relative_enthalpy_kj_per_mol": 5.0}
{"isomer": "C[S@@](=O)Cc1cccc([S@@](C)=O)c1", "relative_enthalpy_kj_per_mol": 119.1}
{"isomer": "CS(=O)(=O)C#C[C@@H]1[C@H]2CCSC[C@@H]12", "relative_enthalpy_kj_per_mol": 285.9}

### C6H9ClO2 (±0.8 kJ/mol)

{"isomer": "O/C(=C\\[C@@H]1CO1)CCCl", "relative_enthalpy_kj_per_mol": 0.0}
{"isomer": "O/C(=C/[C@@H]1CO1)CCCl", "relative_enthalpy_kj_per_mol": 20.4}

### C11H10N4O3S3 (±1.3 kJ/mol)

{"isomer": "NS(=O)(=O)c1cnc(/C=N/O)c(Sc2ncccc2S)c1", "relative_enthalpy_kj_per_mol": 0.0}
{"isomer": "NS(=O)(=O)c1cnc(/C=N\\O)c(Sc2ncccc2S)c1", "relative_enthalpy_kj_per_mol": 1.2}

### C10H16O (±0.9 kJ/mol)

{"isomer": "C=C(C)[C@H]1CC[C@H](C=O)CC1", "relative_enthalpy_kj_per_mol": 0.0}
{"isomer": "C=C(C)[C@H]1CC[C@@H](C=O)CC1", "relative_enthalpy_kj_per_mol": 1.0}

### C13H13NO (±1 kJ/mol)

{"isomer": "Cc1ccc([C@@H]2N[C@H]2c2ccco2)cc1", "relative_enthalpy_kj_per_mol": 0.0}
{"isomer": "Cc1ccc([C@@H]2N[C@@H]2c2ccco2)cc1", "relative_enthalpy_kj_per_mol": 6.4}

### C12H12N6O5 (±4 kJ/mol)

{"isomer": "CC(=O)Nc1ccnc(N(Cc2nnoc2C(=O)O)C(C)=O)n1", "relative_enthalpy_kj_per_mol": 0.0}
{"isomer": "CC(C)N(O)c1ccc(OC(=O)c2nncnc2[N+](=O)[O-])cn1", "relative_enthalpy_kj_per_mol": 558.2}

### C14H27NO5SSi (±1.3 kJ/mol)

{"isomer": "C[Si](C)(C)[C@@H]1CC[C@@H](S(=O)(=O)C2CCOCC2)C[C@@H]1[N+](=O)[O-]", "relative_enthalpy_kj_per_mol": 0.0}
{"isomer": "C[Si](C)(C)[C@@H]1CC[C@@H](S(=O)(=O)C2CCOCC2)C[C@H]1[N+](=O)[O-]", "relative_enthalpy_kj_per_mol": 6.4}